**Bond lengths and angles of O=C(O)CC#CC[N+](=O)[O-] (computed, isolated molecules, atoms numbered as in the SMILES, hydrogens last)**

bond: length (Å)
O1=C2: 1.198
C2-O3: 1.348
C2-C4: 1.513
C4-C5: 1.454
C5#C6: 1.203
C6-C7: 1.447
C7-N8: 1.513
N8=O9: 1.214
N8-O10: 1.220

angle: value (degrees)
O1-C2-O3: 123.6
O1-C2-C4: 126.6
O3-C2-C4: 109.9
C2-C4-C5: 113.1
C4-C5-C6: 178.8
C5-C6-C7: 177.9
C6-C7-N8: 113.1
C7-N8-O9: 119.2
C7-N8-O10: 114.6
O9-N8-O10: 126.1